Reaction energies, calculated (gas phase, 298.15 K, from a machine-learned potential, ±0.6 kcal/mol)

| reaction | type | heat of reaction (kcal/mol) | Gibbs energy of reaction (kcal/mol) |
| --- | --- | --- | --- |
| CC + CC1CN(C(C)C)CCO1 ⇌ CC1CN(C(C)(C)C)CCO1 + C | reverse of the exchange of groups with methane | -3.8 | -2.3 |
| CC1OCCN(C(C)(C)C)C1Cl + Cl ⇌ CC1CN(C(C)(C)C)CCO1 + ClCl | reverse of the chlorination of a saturated carbon | 34.6 | 33.6 |
| CC(C)(C)N1CCOC(CCl)C1 + Cl ⇌ CC1CN(C(C)(C)C)CCO1 + ClCl | reverse of the chlorination of a saturated carbon | 27.7 | 27.3 |
| CC1CN(CCl)CCO1 + Cl ⇌ CC1CN(C)CCO1 + ClCl | reverse of the chlorination of a saturated carbon | 33.9 | 33.5 |
| CC1CN(C)C(Cl)CO1 + Cl ⇌ CC1CN(C)CCO1 + ClCl | reverse of the chlorination of a saturated carbon | 32.2 | 31.7 |
| CC1CN(C(C)C)CCO1 ⇌ CC1CN(C2CC2)CCO1 + [H][H] | reverse of the opening of the three-membered ring with hydrogen | 35.1 | 27.3 |
| CCCN1CCOC(C)C1 ⇌ CC1CN(C2CC2)CCO1 + [H][H] | reverse of the opening of the three-membered ring with hydrogen | 34.3 | 26.8 |
| CC1(Cl)CN(C2CC2)CCO1 + Cl ⇌ CC1CN(C2CC2)CCO1 + ClCl | reverse of the chlorination of a saturated carbon | 34.1 | 33.3 |
| ClCC1CN(C2CC2)CCO1 + Cl ⇌ CC1CN(C2CC2)CCO1 + ClCl | reverse of the chlorination of a saturated carbon | 26.5 | 26.1 |
| CC1CN(C(N)Cl)CCO1 + Cl ⇌ CC1CN(CN)CCO1 + ClCl | reverse of the chlorination of a saturated carbon | 34.1 | 33.4 |
| CC1CN(CN)C(Cl)CO1 + Cl ⇌ CC1CN(CN)CCO1 + ClCl | reverse of the chlorination of a saturated carbon | 32.1 | 31.5 |
| CC1(Cl)CN(Cc2ccccc2)CCO1 + Cl ⇌ CC1CN(Cc2ccccc2)CCO1 + ClCl | reverse of the chlorination of a saturated carbon | 34.3 | 33.2 |
| CC1CN(C)CCO1 + Cc1ccccc1 ⇌ CC1CN(Cc2ccccc2)CCO1 + C | reverse of the exchange of groups with methane | -4.4 | -1.4 |
| CC1CN(Cc2ccccc2)C(Cl)CO1 + Cl ⇌ CC1CN(Cc2ccccc2)CCO1 + ClCl | reverse of the chlorination of a saturated carbon | 35.1 | 34.4 |
| CC1CN(Cc2ccc(Cl)cc2)CCO1 + Cl ⇌ CC1CN(Cc2ccccc2)CCO1 + ClCl | reverse of the chlorination of the aromatic ring | 29.5 | 28.8 |
| CC1OCCN(Cl)C1Cl + Cl ⇌ CC1CN(Cl)CCO1 + ClCl | reverse of the chlorination of a saturated carbon | 30.7 | 29.9 |
| CC1(Cl)CN(Cl)CCO1 + Cl ⇌ CC1CN(Cl)CCO1 + ClCl | reverse of the chlorination of a saturated carbon | 32.8 | 31.9 |
| CC1(Cl)CN(F)CCO1 + Cl ⇌ CC1CN(F)CCO1 + ClCl | reverse of the chlorination of a saturated carbon | 32.4 | 31.5 |
| CC1CN(F)CC(Cl)O1 + Cl ⇌ CC1CN(F)CCO1 + ClCl | reverse of the chlorination of a saturated carbon | 31.0 | 30.4 |
| CC1CN(N(C)C)CC(Cl)O1 + Cl ⇌ CC1CN(N(C)C)CCO1 + ClCl | reverse of the chlorination of a saturated carbon | 32.7 | 32.2 |
| CC1CN(N(C)C)C(Cl)CO1 + Cl ⇌ CC1CN(N(C)C)CCO1 + ClCl | reverse of the chlorination of a saturated carbon | 29.8 | 29.5 |
| CC1OCCN(N)C1Cl + Cl ⇌ CC1CN(N)CCO1 + ClCl | reverse of the chlorination of a saturated carbon | 32.2 | 31.4 |
| CC1CN(N)CC(Cl)O1 + Cl ⇌ CC1CN(N)CCO1 + ClCl | reverse of the chlorination of a saturated carbon | 29.7 | 28.9 |
| CC1CN(S)C(Cl)CO1 + Cl ⇌ CC1CN(S)CCO1 + ClCl | reverse of the chlorination of a saturated carbon | 31.0 | 30.2 |
| SN1CCOC(CCl)C1 + Cl ⇌ CC1CN(S)CCO1 + ClCl | reverse of the chlorination of a saturated carbon | 24.5 | 24.0 |
| CC1OCCNC1Cl + Cl ⇌ CC1CNCCO1 + ClCl | reverse of the chlorination of a saturated carbon | 34.6 | 34.0 |
| CC1CNCC(Cl)O1 + Cl ⇌ CC1CNCCO1 + ClCl | reverse of the chlorination of a saturated carbon | 34.4 | 33.8 |
| CCC1CN(Br)C(Cl)CO1 + Cl ⇌ CCC1CN(Br)CCO1 + ClCl | reverse of the chlorination of a saturated carbon | 29.3 | 28.7 |
| CC + CC1CN(Br)CCO1 ⇌ CCC1CN(Br)CCO1 + C | reverse of the exchange of groups with methane | -2.6 | -1.9 |
| CCC1(Cl)CN(Br)CCO1 + Cl ⇌ CCC1CN(Br)CCO1 + ClCl | reverse of the chlorination of a saturated carbon | 32.8 | 31.8 |